# Deprotonation enthalpies, calculated (gas phase, 298.15 K, from a machine-learned potential, ±2 kJ/mol)

## CN=C(CC#N)C(N)=O

{"ion_formed": "CN=C([CH-]C#N)C(N)=O", "atom": "C", "deprotonation_enthalpy_kj_per_mol": 1416.8}
{"ion_formed": "CN=C(CC#N)C([NH-])=O", "atom": "N", "deprotonation_enthalpy_kj_per_mol": 1449.1}

## CCc1cccc(C(=O)NCSC)c1

{"ion_formed": "CCc1cccc(C(=O)[N-]CSC)c1", "atom": "N", "deprotonation_enthalpy_kj_per_mol": 1453.7}

## CN(C)c1ccc2ccc(C(=O)O)cc2n1

{"ion_formed": "CN(C)c1ccc2ccc(C(=O)[O-])cc2n1", "atom": "O", "deprotonation_enthalpy_kj_per_mol": 1423.3}

## [C-]#[N+]CCC#N

{"ion_formed": "[C-]#[N+]C[CH-]C#N", "atom": "C", "deprotonation_enthalpy_kj_per_mol": 1494.0}

## C=CC([SiH3])NC=CCC#N

{"ion_formed": "C=CC([SiH3])[N-]C=CCC#N", "atom": "N", "deprotonation_enthalpy_kj_per_mol": 1468.0}
{"ion_formed": "C=CC([SiH3])NC=C[CH-]C#N", "atom": "C", "deprotonation_enthalpy_kj_per_mol": 1491.3}

## CN(C)c1cnc(S)nc1

{"ion_formed": "CN(C)c1cnc([S-])nc1", "atom": "S", "deprotonation_enthalpy_kj_per_mol": 1433.1}